**Computed vibrations of CN[C@H](C(=O)[C@H]1CCC[C@@H]2CC[C@H]2C1)c1ccccc1S(N)(=O)=O, C18H26N2O3S (isolated molecules, harmonic)**

Harmonic vibrations (cm^-1): 26, 33, 42, 66, 77, 104, 114, 117, 149, 158, 179, 187, 196, 204, 225, 238, 257, 268, 281, 293, 310, 319, 331, 335, 367, 380, 406, 445, 459, 471, 474, 496, 525, 554, 562, 580, 580, 632, 646, 676, 698, 716, 755, 764, 774, 785, 818, 835, 847, 870, 896, 896, 903, 908, 916, 945, 947, 958, 979, 1009, 1011, 1028, 1050, 1063, 1068, 1083, 1087, 1097, 1122, 1125, 1128, 1143, 1150, 1166, 1167, 1174, 1182, 1191, 1198, 1202, 1220, 1224, 1232, 1246, 1259, 1264, 1265, 1279, 1296, 1310, 1312, 1315, 1333, 1344, 1360, 1365, 1375, 1378, 1389, 1402, 1410, 1424, 1459, 1475, 1484, 1487, 1488, 1495, 1497, 1500, 1502, 1509, 1513, 1528, 1572, 1617, 1642, 1742, 2990, 2995, 3006, 3016, 3017, 3037, 3037, 3042, 3052, 3053, 3058, 3066, 3066, 3078, 3083, 3089, 3110, 3122, 3123, 3173, 3194, 3206, 3217, 3478, 3540, 3616
Zero-point energy: 267.9 kcal/mol
Entropy at 298.15 K (vibrations below 60 cm^-1 counted as 60): 648.2 J/(mol K)
Rotational constants (GHz): 0.386, 0.153, 0.136